Conformers of CC(=O)C[C@@H]1O[C@@H]1[S@@](C)=O (calculated, gas phase, atoms numbered as in the SMILES, hydrogens last, from a machine-learned potential, ±0.4 kJ/mol)

conformer: shape | energy above the lowest (kJ/mol)
1: C1-C2-C4-C5 -163°; C2-C4-C5-O6 139°; O6-C7-S8-C9 -174° | 0.0
2: C1-C2-C4-C5 -107°; C2-C4-C5-O6 164°; O6-C7-S8-C9 78° | 7.1
3: C1-C2-C4-C5 167°; C2-C4-C5-O6 -88°; O6-C7-S8-C9 73° | 8.1